## Conformers (computed, isolated molecules, atoms numbered as in the SMILES, hydrogens last, machine-learned potential, ±0.004 eV)

### O=C1OC[C@@H](C2CC2)[C@@H]1B(O)O

| conformer | shape | energy above the lowest (eV) |
| --- | --- | --- |
| 1 | C4-C5-C6-C7 -155°; C5-C9-B10-O11 -149°; C9-B10-O11-H22 6°; C9-B10-O12-H23 180°; hydrogen bond O11-H···O1 1.93 Å | 0.000 |
| 2 | C4-C5-C6-C7 -160°; C5-C9-B10-O11 26°; C9-B10-O11-H22 178°; C9-B10-O12-H23 5°; hydrogen bond O12-H···O1 2.11 Å | 0.047 |
| 3 | C4-C5-C6-C7 -159°; C5-C9-B10-O11 28°; C9-B10-O11-H22 -1°; C9-B10-O12-H23 4°; hydrogen bond O12-H···O1 2.09 Å | 0.216 |

### CN(c1ccccc1)c1cocn1

| conformer | shape | energy above the lowest (eV) |
| --- | --- | --- |
| 1 | C1-N2-C3-C4 16°; C1-N2-C9-C10 -147° | 0.000 |
| 2 | C1-N2-C3-C4 153°; C1-N2-C9-C10 -5° | 0.061 |
| 3 | C1-N2-C3-C4 -62°; C1-N2-C9-C10 -176° | 0.078 |

### C=C[C@@H](N/C=C\[Si](C)(C)C)C(=O)O

| conformer | shape | energy above the lowest (eV) |
| --- | --- | --- |
| 1 | C1-C2-C3-N4 -5°; C2-C3-N4-C5 -85°; C3-N4-C5-C6 -162°; C5-C6-Si7-C8 177°; C2-C3-C11-O12 -124° | 0.000 |
| 2 | C1-C2-C3-N4 126°; C2-C3-N4-C5 -56°; C3-N4-C5-C6 154°; C5-C6-Si7-C8 -57°; C2-C3-C11-O12 -95° | 0.032 |
| 3 | C1-C2-C3-N4 120°; C2-C3-N4-C5 -77°; C3-N4-C5-C6 -159°; C5-C6-Si7-C8 100°; C2-C3-C11-O12 -126° | 0.050 |
| 4 | C1-C2-C3-N4 -3°; C2-C3-N4-C5 -85°; C3-N4-C5-C6 -164°; C5-C6-Si7-C8 178°; C2-C3-C11-O12 58° | 0.101 |
| 5 | C1-C2-C3-N4 15°; C2-C3-N4-C5 56°; C3-N4-C5-C6 -156°; C5-C6-Si7-C8 59°; C2-C3-C11-O12 27° | 0.103 |

### COC(=O)n1nnnc1O

| conformer | shape | energy above the lowest (eV) |
| --- | --- | --- |
| 1 | C1-O2-C3-O4 0°; O2-C3-N5-N6 0°; N8-C9-O10-H14 -180°; hydrogen bond O10-H···O4 1.87 Å | 0.000 |
| 2 | C1-O2-C3-O4 0°; O2-C3-N5-N6 1°; N8-C9-O10-H14 0° | 0.152 |
| 3 | C1-O2-C3-O4 0°; O2-C3-N5-N6 -180°; N8-C9-O10-H14 -180° | 0.184 |
| 4 | C1-O2-C3-O4 0°; O2-C3-N5-N6 -180°; N8-C9-O10-H14 0° | 0.189 |

### N#CCC(=S)CCO

| conformer | shape | energy above the lowest (eV) |
| --- | --- | --- |
| 1 | C2-C3-C4-S5 -147°; C3-C4-C6-C7 69°; C4-C6-C7-O8 -61°; C6-C7-O8-H15 -66° | 0.000 |
| 2 | C2-C3-C4-S5 -125°; C3-C4-C6-C7 94°; C4-C6-C7-O8 -60°; C6-C7-O8-H15 179° | 0.009 |
| 3 | C2-C3-C4-S5 137°; C3-C4-C6-C7 -50°; C4-C6-C7-O8 -49°; C6-C7-O8-H15 -62° | 0.023 |
| 4 | C2-C3-C4-S5 -99°; C3-C4-C6-C7 -54°; C4-C6-C7-O8 76°; C6-C7-O8-H15 -141° | 0.058 |
| 5 | C2-C3-C4-S5 -127°; C3-C4-C6-C7 95°; C4-C6-C7-O8 74°; C6-C7-O8-H15 -44° | 0.079 |

### CS(=O)(=O)CC(=O)OCC#N

| conformer | shape | energy above the lowest (eV) |
| --- | --- | --- |
| 1 | C1-S2-C5-C6 72°; S2-C5-C6-O7 -72°; C5-C6-O8-C9 -176°; C6-O8-C9-C10 -78° | 0.000 |
| 2 | C1-S2-C5-C6 -72°; S2-C5-C6-O7 72°; C5-C6-O8-C9 175°; C6-O8-C9-C10 175° | 0.023 |
| 3 | C1-S2-C5-C6 -64°; S2-C5-C6-O7 85°; C5-C6-O8-C9 175°; C6-O8-C9-C10 -70° | 0.037 |
| 4 | C1-S2-C5-C6 83°; S2-C5-C6-O7 113°; C5-C6-O8-C9 176°; C6-O8-C9-C10 -177° | 0.055 |